Computed geometry (isolated molecules, Å, at the energy minimum)

31
C9H10F3N3O6
C 2.2707 -0.8154 0.5788
C 0.9642 -0.3091 0.4388
N 0.6655 0.6803 -1.7682
F 3.4239 1.0717 -0.2307
C 2.5045 -1.8625 1.4451
C -2.5394 1.2587 0.2351
C 3.4109 -0.2604 -0.2223
H -1.9940 -1.2800 1.3735
O 0.4429 1.9825 0.0607
C 0.6454 0.8810 -0.4211
H 3.4975 -2.2635 1.5758
H 1.3518 -0.8764 -2.5628
H -1.9738 1.9252 0.8875
H -3.5829 2.6991 -0.9437
F 3.3481 -0.6548 -1.5136
H -0.2917 -3.2599 3.2278
N -1.3822 -0.4901 1.1974
O -3.4184 1.0260 -1.9987
O -1.7694 0.0872 -0.0342
C -2.8381 1.9172 -1.1028
H -1.0301 2.6555 -0.9901
N 1.5281 -2.4382 2.1637
H -2.8231 0.2751 -2.0868
F 4.5902 -0.6741 0.2399
O -1.6799 2.4739 -1.6851
O -0.6868 -2.5419 2.7194
O 0.4906 -0.6373 -2.2044
C -0.0447 -0.9007 1.1763
H -3.4775 0.9787 0.7166
H 0.0827 1.3227 -2.2938
C 0.3148 -1.9704 2.0219

Structure: O=C(NO)c1c(C(F)(F)F)cnc(O)c1NOCC(O)O